Tautomers, calculated (isolated molecules, 298.15 K, machine-learned potential, ±0.7 kcal/mol):

{"tautomer_a": "CS(=O)(=O)C1CCCC(=CNc2cncs2)C1", "tautomer_b": "CS(=O)(=O)C1CCCC(C=Nc2cncs2)C1", "delta_h_a_to_b_kcal_per_mol": -5.5, "delta_g_a_to_b_kcal_per_mol": -4.6, "b_at_equilibrium": ">99"}